## Geometry of CS/C=C/[C@H](O)c1cccs1, C8H10OS2, calculated (gas phase, Å, at the energy minimum)

21
C8H10OS2
H -1.0971 -1.0048 1.0922
C 2.4350 0.1414 1.7488
H -1.5872 0.7841 -1.3506
O 0.1221 1.8571 -0.1668
H -4.8220 -0.8712 -2.4502
H -3.5842 0.3440 -2.8048
H 4.2641 -1.7734 -0.3112
S 2.0235 -0.8544 -0.5677
C -4.0784 -0.2113 -2.0108
C 3.5256 -1.1700 0.1887
H 2.2890 0.6799 2.6738
H 4.4753 -0.6674 2.0608
C -1.7231 -0.0527 -0.6774
H -4.5662 0.4730 -1.3220
C 3.6119 -0.5847 1.4195
C 0.1481 0.7746 0.7542
C -0.9612 -0.1737 0.4108
C 1.4842 0.0900 0.7656
H -0.0167 1.1507 1.7712
H 0.9516 2.3304 -0.0750
S -2.8941 -1.2615 -1.1492

Rotational constants (GHz): 2.025, 0.377, 0.347